**Deprotonation enthalpies of FC(F)(F)c1cc(S)no1, computed (isolated molecules, 298.15 K, machine-learned potential, ±0.5 kcal/mol)**

ion formed	atom	deprotonation enthalpy (kcal/mol)
FC(F)(F)c1cc([S-])no1	S	325.1